## Computed enthalpies of isomers (gas phase, 298.15 K)

### C8H11NO (±0.009 eV)

| isomer | ΔH relative to the lowest isomer listed (eV) |
| --- | --- |
| C#C[C@@H](C=C)O/C=C/CN | 0.000 |
| C#C[C@@H](C=C)O/C=C\CN | 0.035 |

### C9H12O5 (±0.01 eV)

| isomer | ΔH relative to the lowest isomer listed (eV) |
| --- | --- |
| COC(=O)[C@@H]1C(=O)OC[C@@H]1CC(C)=O | 0.000 |
| COC(=O)[C@@H]1C(=O)OC[C@H]1CC(C)=O | 0.011 |

### C6H7F3O2 (±0.009 eV)

| isomer | ΔH relative to the lowest isomer listed (eV) |
| --- | --- |
| O=C(O)C/C=C/CC(F)(F)F | 0.000 |
| O=C(O)C/C=C\CC(F)(F)F | 0.057 |

### C14H14N2O5S (±0.04 eV)

| isomer | ΔH relative to the lowest isomer listed (eV) |
| --- | --- |
| NS(=O)(=O)[C@@H](COC(=O)c1cccnc1)Oc1ccccc1 | 0.000 |
| CCc1cc2cc(/C=N/O)ccc2c(C(=O)O)c1S(N)(=O)=O | 0.368 |
| C#CN(O)c1c(S(C)(=O)=O)ccc2cc(NO)c(CO)cc12 | 4.906 |